Computed tautomeric equilibria (gas phase, 298.15 K, from a machine-learned potential, ±3 kJ/mol)

| tautomer A | tautomer B | ΔH (A to B) (kJ/mol) | ΔG (A to B) (kJ/mol) |
| --- | --- | --- | --- |
| CS(=O)(=O)c1cccc(C(=O)NCC(=O)O)c1 | CS(=O)(=O)c1cccc(C(=O)NC=C(O)O)c1 | 82.2 | 86.4 |
| CS(=O)(=O)c1cccc(C(=O)NCC(=O)O)c1 | CS(=O)(=O)c1cccc(C(O)=NC=C(O)O)c1 | 128.4 | 129.8 |
| CS(=O)(=O)c1cccc(C(=O)NCC(=O)O)c1 | CS(=O)(=O)c1cccc(C(O)=NCC(=O)O)c1 | 53.0 | 57.3 |
| CS(=O)(=O)c1cccc(C(=O)NCC(F)(F)F)c1 | CS(=O)(=O)c1cccc(C(O)=NCC(F)(F)F)c1 | 58.9 | 58.9 |
| CS(=O)(=O)c1cccc(C(=O)NCC2CC2)c1 | CS(=O)(=O)c1cccc(C(O)=NCC2CC2)c1 | 58.2 | 58.8 |
| CS(=O)(=O)c1cccc(C(=O)NCC=O)c1 | CS(=O)(=O)c1cccc(C(O)=NC=CO)c1 | 64.1 | 65.8 |
| CS(=O)(=O)c1cccc(C(=O)NCC=O)c1 | CS(=O)(=O)c1cccc(C(=O)NC=CO)c1 | 25.6 | 25.0 |
| CS(=O)(=O)c1cccc(C(=O)NCC=O)c1 | CS(=O)(=O)c1cccc(C(O)=NCC=O)c1 | 58.6 | 61.2 |
| CS(=O)(=O)c1cccc(C(=O)NCCl)c1 | CS(=O)(=O)c1cccc(C(O)=NCCl)c1 | 49.9 | 50.7 |
| CS(=O)(=O)c1cccc(C(=O)NC[N+](=O)[O-])c1 | CS(=O)(=O)c1cccc(C(O)=NC[N+](=O)[O-])c1 | 52.8 | 55.4 |
| CS(=O)(=O)c1cccc(C(=O)NC[N+](=O)[O-])c1 | CS(=O)(=O)c1cccc(C(O)=NC=[N+]([O-])O)c1 | 66.0 | 68.3 |
| CS(=O)(=O)c1cccc(C(=O)NC[N+](=O)[O-])c1 | CS(=O)(=O)c1cccc(C(=O)NC=[N+]([O-])O)c1 | 42.8 | 41.3 |